Computed reaction thermochemistry (isolated molecules, 298.15 K, ±3 kJ/mol)

{"reaction": "CC(C)C1CCCN1C(=O)Oc1cnon1 + chlorine, ClCl = CC(C)C1CCCN1C(=O)Oc1nonc1Cl + hydrogen chloride, Cl", "heat_of_reaction_kj_per_mol": -98.5, "delta_g_kj_per_mol": -93.7}
{"reaction": "CC(C)C1CCCN1C(=O)Oc1cnon1 + chlorine, ClCl = CC(C)C1C(Cl)CCN1C(=O)Oc1cnon1 + hydrogen chloride, Cl", "heat_of_reaction_kj_per_mol": -125.3, "delta_g_kj_per_mol": -121.0}
{"reaction": "C=CC(OC=N)SC + chlorine, ClCl = C=CC(Cl)(OC=N)SC + hydrogen chloride, Cl", "heat_of_reaction_kj_per_mol": -108.7, "delta_g_kj_per_mol": -105.2}
{"reaction": "C=CC(OC=N)SC + hydrogen, [H][H] = CCC(OC=N)SC", "heat_of_reaction_kj_per_mol": -131.5, "delta_g_kj_per_mol": -94.9}
{"reaction": "CC(C)(C)C1CCC(=O)C(Cl)C1 + hydroxylamine, NO = CC(C)(C)C1CCC(=NO)C(Cl)C1 + water, O", "heat_of_reaction_kj_per_mol": -48.9, "delta_g_kj_per_mol": -41.5}
{"reaction": "CC(C)(C)C1CCC(=O)C(Cl)C1 + water, O = CC(C)(C)C1CCC(O)(O)C(Cl)C1", "heat_of_reaction_kj_per_mol": -32.1, "delta_g_kj_per_mol": 15.6}
{"reaction": "CC(=O)Nc1nc(C2CC2)c[nH]1 + chlorine, ClCl = CC(=O)Nc1nc(C2(Cl)CC2)c[nH]1 + hydrogen chloride, Cl", "heat_of_reaction_kj_per_mol": -112.0, "delta_g_kj_per_mol": -108.6}
{"reaction": "CC(=O)Nc1nc(C2CC2)c[nH]1 + methane, C = ethane, CC + O=CNc1nc(C2CC2)c[nH]1", "heat_of_reaction_kj_per_mol": 39.3, "delta_g_kj_per_mol": 38.7}
{"reaction": "OB(O)C=COC(F)(F)F + hydrogen bromide, Br = OB(O)CC(Br)OC(F)(F)F", "heat_of_reaction_kj_per_mol": -53.4, "delta_g_kj_per_mol": -7.1}
{"reaction": "OB(O)C=COC(F)(F)F + hydrogen chloride, Cl = OB(O)C(Cl)COC(F)(F)F", "heat_of_reaction_kj_per_mol": -44.5, "delta_g_kj_per_mol": 0.6}
{"reaction": "CC(=O)Nc1ccc2ccc(C(C)=O)nc2c1 + methanol, CO = COC(C)(O)c1ccc2ccc(NC(C)=O)cc2n1", "heat_of_reaction_kj_per_mol": -40.7, "delta_g_kj_per_mol": 16.5}
{"reaction": "CC(=O)Nc1ccc2ccc(C(C)=O)nc2c1 + hydroxylamine, NO = CC(=O)Nc1ccc2ccc(C(C)=NO)nc2c1 + water, O", "heat_of_reaction_kj_per_mol": -48.1, "delta_g_kj_per_mol": -41.7}